**Calculated geometry (gas phase, Å, at the energy minimum)**

c1nc2c(s1)C[C@@H]1OCCC[C@H]1C2, C10H13NOS

26
c1nc2c(s1)C[C@@H]1OCCC[C@H]1C2
C -3.1935 -2.7895 -0.7051
N -3.0328 -1.8475 0.1753
C -1.8150 -1.2321 -0.0102
C -1.0556 -1.7112 -1.0372
S -1.8921 -2.9942 -1.8150
C 0.2985 -1.2032 -1.4161
C 0.5342 0.1503 -0.7629
O 1.9110 0.4356 -0.9320
C 2.2681 1.7034 -0.4068
C 2.0064 1.7733 1.0858
C 0.5384 1.4734 1.3566
C 0.1284 0.1547 0.7106
C -1.3710 -0.0976 0.8556
H -4.0695 -3.4163 -0.7596
H 1.0802 -1.8846 -1.0731
H 0.4037 -1.1103 -2.4970
H -0.0598 0.9179 -1.2846
H 3.3226 1.8366 -0.6381
H 1.6986 2.4871 -0.9236
H 2.6388 1.0395 1.5894
H 2.2797 2.7607 1.4608
H 0.3298 1.4478 2.4276
H -0.0764 2.2742 0.9315
H 0.6753 -0.6639 1.1925
H -1.9249 0.8056 0.5803
H -1.6230 -0.3096 1.8955

Rotational constants (GHz): 1.892, 0.434, 0.363

O=[N+]([O-])/C(CS)=N/O, C2H4N2O3S

12
O=[N+]([O-])/C(CS)=N/O
O -0.3209 1.7323 1.4298
N 0.4094 1.5676 0.4576
O 1.0992 2.4182 -0.0622
C 0.4129 0.1947 -0.0959
C -0.4246 -0.8172 0.5948
S -2.1746 -0.6902 0.1187
N 1.1241 0.0694 -1.1426
O 1.0729 -1.2200 -1.6299
H -0.3285 -0.7256 1.6710
H -0.0988 -1.8036 0.2787
H -2.4054 0.4442 0.7884
H 1.6343 -1.1698 -2.4084

Rotational constants (GHz): 2.009, 1.567, 0.961

O=[N+]([O-])/C(CS)=N\O, C2H4N2O3S

12
O=[N+]([O-])/C(CS)=N\O
O -1.4814 -1.1582 -1.3252
N -0.5517 -1.2145 -0.5331
O -0.1464 -2.2016 0.0469
C 0.1155 0.0729 -0.2535
C -0.7178 1.1151 0.3962
S -1.3625 0.5906 2.0086
N 1.3232 0.2891 -0.5784
O 1.9187 -0.7900 -1.2054
H -0.1299 2.0237 0.4784
H -1.5970 1.3100 -0.2160
H -0.1682 0.4200 2.5868
H 2.7974 -0.4572 -1.4053

Rotational constants (GHz): 2.538, 1.272, 1.046

COC(=O)c1nsnc1C, C5H6N2O2S

16
COC(=O)c1nsnc1C
C 2.2205 -2.0460 0.5495
O 1.4819 -1.2652 -0.3987
C 0.5343 -0.5047 0.1434
O 0.2915 -0.4525 1.3255
C -0.2083 0.2893 -0.8667
N 0.0716 0.2019 -2.1587
S -0.9393 1.2071 -2.9201
N -1.7595 1.7812 -1.6376
C -1.2670 1.2002 -0.5543
C -1.8125 1.5200 0.7963
H 1.5542 -2.7168 1.0848
H 2.9402 -2.6035 -0.0374
H 2.7220 -1.3963 1.2617
H -2.1922 0.6215 1.2773
H -1.0287 1.9130 1.4401
H -2.6089 2.2508 0.6950

Rotational constants (GHz): 2.204, 0.840, 0.613